Conformers, computed (isolated molecules, atoms numbered as in the SMILES, hydrogens last, ±0.004 eV)

CC(=O)/C=C/C=C/C(F)F:

| conformer | shape | ΔE (eV) |
| --- | --- | --- |
| 1 | C1-C2-C4-C5 0°; C4-C5-C6-C7 -180°; C6-C7-C8-F9 -122° | 0.000 |
| 2 | C1-C2-C4-C5 177°; C4-C5-C6-C7 179°; C6-C7-C8-F9 -122° | 0.013 |
| 3 | C1-C2-C4-C5 1°; C4-C5-C6-C7 -29°; C6-C7-C8-F9 -121° | 0.131 |
| 4 | C1-C2-C4-C5 -179°; C4-C5-C6-C7 32°; C6-C7-C8-F9 -122° | 0.133 |
| 5 | C1-C2-C4-C5 179°; C4-C5-C6-C7 -32°; C6-C7-C8-F9 124° | 0.163 |

CC(=O)/C=C/C=C\C(F)F:

| conformer | shape | ΔE (eV) |
| --- | --- | --- |
| 1 | C1-C2-C4-C5 -180°; C4-C5-C6-C7 -180°; C6-C7-C8-F9 123° | 0.000 |
| 2 | C1-C2-C4-C5 0°; C4-C5-C6-C7 180°; C6-C7-C8-F9 121° | 0.002 |
| 3 | C1-C2-C4-C5 1°; C4-C5-C6-C7 41°; C6-C7-C8-F9 144° | 0.099 |

CC(=O)/C=C\C=C/C(F)F:

| conformer | shape | ΔE (eV) |
| --- | --- | --- |
| 1 | C1-C2-C4-C5 178°; C4-C5-C6-C7 179°; C6-C7-C8-F9 121° | 0.000 |
| 2 | C1-C2-C4-C5 -1°; C4-C5-C6-C7 180°; C6-C7-C8-F9 123° | 0.104 |
| 3 | C1-C2-C4-C5 26°; C4-C5-C6-C7 64°; C6-C7-C8-F9 125° | 0.180 |

CC(=O)/C=C\C=C\C(F)F:

| conformer | shape | ΔE (eV) |
| --- | --- | --- |
| 1 | C1-C2-C4-C5 -177°; C4-C5-C6-C7 -178°; C6-C7-C8-F9 124° | 0.000 |
| 2 | C1-C2-C4-C5 -177°; C4-C5-C6-C7 -179°; C6-C7-C8-F9 8° | 0.053 |
| 3 | C1-C2-C4-C5 2°; C4-C5-C6-C7 179°; C6-C7-C8-F9 -126° | 0.124 |
| 4 | C1-C2-C4-C5 33°; C4-C5-C6-C7 48°; C6-C7-C8-F9 118° | 0.258 |
| 5 | C1-C2-C4-C5 35°; C4-C5-C6-C7 48°; C6-C7-C8-F9 -123° | 0.289 |

C[S@@](=O)[C@@](O)(C#N)Cc1ccc(F)cc1:

| conformer | shape | ΔE (eV) |
| --- | --- | --- |
| 1 | C1-S2-C4-O5 -69°; S2-C4-O5-H19 -36°; S2-C4-C8-C9 -63°; C4-C8-C9-C10 98°; hydrogen bond O5-H···O3 1.95 Å | 0.000 |
| 2 | C1-S2-C4-O5 -72°; S2-C4-O5-H19 -33°; S2-C4-C8-C9 176°; C4-C8-C9-C10 92°; hydrogen bond O5-H···O3 1.92 Å | 0.024 |
| 3 | C1-S2-C4-O5 -145°; S2-C4-O5-H19 35°; S2-C4-C8-C9 -60°; C4-C8-C9-C10 98°; hydrogen bond O5-H···O3 1.94 Å | 0.025 |
| 4 | C1-S2-C4-O5 -152°; S2-C4-O5-H19 41°; S2-C4-C8-C9 179°; C4-C8-C9-C10 -83°; hydrogen bond O5-H···O3 2.06 Å | 0.105 |

C[S@@](=O)[C@](O)(C#N)Cc1ccc(F)cc1:

| conformer | shape | ΔE (eV) |
| --- | --- | --- |
| 1 | C1-S2-C4-O5 74°; S2-C4-O5-H19 75°; S2-C4-C8-C9 -65°; C4-C8-C9-C10 91° | 0.000 |
| 2 | C1-S2-C4-O5 -72°; S2-C4-O5-H19 -36°; S2-C4-C8-C9 172°; C4-C8-C9-C10 84°; hydrogen bond O5-H···O3 1.98 Å | 0.019 |
| 3 | C1-S2-C4-O5 -70°; S2-C4-O5-H19 -37°; S2-C4-C8-C9 49°; C4-C8-C9-C10 62°; hydrogen bond O5-H···O3 1.97 Å | 0.030 |
| 4 | C1-S2-C4-O5 66°; S2-C4-O5-H19 161°; S2-C4-C8-C9 -174°; C4-C8-C9-C10 -86° | 0.038 |